Bond strengths of C#Cc1cccc(NC(=O)C[N+](=O)[O-])c1 (calculated, gas phase, 298.15 K, ±0.03 eV):

bond: radicals formed; bond dissociation enthalpy (eV)
- C-N: C#Cc1cccc(NC([CH2])=O)c1 + O=[N+][O-]; 2.357
- C-C: C#Cc1cccc(N[C]=O)c1 + [CH2][N+](=O)[O-]; 3.685
- C-N: C#Cc1cccc([NH])c1 + O=[C]C[N+](=O)[O-]; 3.770
- C-H: C#Cc1cccc(NC(=O)[CH][N+](=O)[O-])c1 + hydrogen atom ([H]); 4.134
- N-H: C#Cc1cccc([N]C(=O)C[N+](=O)[O-])c1 + hydrogen atom ([H]); 4.285
- C-N: C#Cc1c[c]ccc1 + [NH]C(=O)C[N+](=O)[O-]; 4.897
- C-H: C#Cc1c[c]cc(NC(=O)C[N+](=O)[O-])c1 + hydrogen atom ([H]); 4.904
- C-H: C#Cc1cc[c]c(NC(=O)C[N+](=O)[O-])c1 + hydrogen atom ([H]); 4.934
- C-H: C#Cc1[c]ccc(NC(=O)C[N+](=O)[O-])c1 + hydrogen atom ([H]); 4.978
- C-H: C#Cc1[c]c(NC(=O)C[N+](=O)[O-])ccc1 + hydrogen atom ([H]); 4.982
- C-H: [C]#Cc1cccc(NC(=O)C[N+](=O)[O-])c1 + hydrogen atom ([H]); 5.694
- C-C: [C]#C + O=C(C[N+](=O)[O-])Nc1c[c]ccc1; 6.050